## Computed proton affinities of COC(=O)c1coc(N(C)C)n1 (gas phase, 298.15 K, ±0.02 eV)

| ion formed | atom | proton affinity (eV) |
| --- | --- | --- |
| COC(=O)c1coc(N(C)C)[nH+]1 | N | 9.915 |
| COC(=[OH+])c1coc(N(C)C)n1 | O | 9.294 |
| COC(=O)c1coc([NH+](C)C)n1 | N | 8.952 |
| C[OH+]C(=O)c1coc(N(C)C)n1 | O | 8.498 |